Relaxed molecules: computed positions (Å); atoms in the order of the SMILES, hydrogens last

atom x y z
C1 1.264 2.209 0.884
O2 1.246 0.895 0.373
C3 -0.047 0.355 0.377
C4 -0.010 -1.044 -0.179
N5 1.047 -1.659 -0.519
C6 -1.335 -1.725 -0.347
S7 -2.215 -1.119 -1.820
H8 0.906 2.234 1.916
H9 0.643 2.875 0.278
H10 2.294 2.552 0.853
H11 -0.733 0.963 -0.224
H12 -0.450 0.318 1.399
H13 1.852 -1.053 -0.365
H14 -2.004 -1.509 0.487
H15 -1.185 -2.798 -0.418
H16 -1.274 -1.494 -2.694

SMILES: COCC(=N)CS

---

atom x y z
C1 -3.730 0.695 -0.982
C2 -2.459 0.279 -0.995
C3 -1.457 0.939 -0.175
N4 -0.209 0.665 -0.074
O5 0.121 -0.427 -0.902
C6 1.444 -0.802 -0.844
O7 1.762 -1.734 -1.524
C8 2.354 -0.057 0.072
Si9 2.282 -0.705 1.842
H10 -4.484 0.218 -1.589
H11 -4.040 1.526 -0.364
H12 -2.143 -0.549 -1.611
H13 -1.762 1.774 0.445
H14 2.123 1.004 0.092
H15 3.365 -0.216 -0.299
H16 0.923 -0.576 2.394
H17 2.686 -2.122 1.858
H18 3.225 0.087 2.654

SMILES: C=C/C=N\OC(=O)C[SiH3]